Calculated enthalpies of homolysis of CSC(CO)=NO (gas phase, 298.15 K, from a machine-learned potential, ±1.8 kJ/mol)

| bond | radicals formed | enthalpy of homolysis (kJ/mol) |
| --- | --- | --- |
| C-S | [CH3] + OCC([S])=NO | 290 |
| C-S | C[S] + OC[C]=NO | 343 |
| C-C | CS[C]=NO + [CH2]O | 383 |
| C-O | [CH2]C(=NO)SC + [OH] | 350 |
| N-O | CSC(=[N])CO + [OH] | 255 |
| C-H | [CH2]SC(CO)=NO + [H] | 400 |
| C-H | CSC([CH]O)=NO + [H] | 341 |
| O-H | CSC(C[O])=NO + [H] | 444 |
| O-H | CSC(CO)=N[O] + [H] | 360 |